## House of single atoms of C and N, C8N8, computed

Start (Å):
N -2.79 0.00 0.07
C -1.55 -0.13 0.06
N -0.25 0.03 -0.04
C 1.20 -0.09 0.09
N 2.43 0.05 -0.01
C 2.97 0.94 -0.03
N 2.81 2.30 0.02
C 2.87 3.64 -0.02
N 2.06 4.63 -0.02
C 1.10 5.73 0.05
N 0.21 6.46 -0.09
C -0.83 5.83 0.00
N -1.82 4.96 -0.03
C -2.77 3.95 0.02
N -2.92 2.69 -0.06
C -2.89 1.32 -0.03

Relaxed: C8N8
Energy released: 1394 kJ/mol, ±2%

Heated to 2200 K, 1.5 ps at each temperature: C3N4, C3N2 and C2N2

* * *

## Pair of linked rings of single atoms of Si, Si24

Start (Å):
Si (4.27, 0.02, -0.02); Si (3.51, 2.07, -0.01); Si (2.02, 3.51, 0.05); Si (-0.03, 3.96, 0.03); Si (-2.14, 3.66, 0.02); Si (-3.51, 2.14, -0.14); Si (-4.06, 0.01, 0.04); Si (-3.55, -2.04, 0.07); Si (-2.16, -3.63, 0.06); Si (0.06, -4.10, 0.06); Si (2.06, -3.46, 0.03); Si (3.47, -2.16, 0.11); Si (8.38, 0.10, 0.02); Si (7.70, -0.05, 2.07); Si (6.28, 0.00, 3.50); Si (4.29, 0.06, 4.20); Si (2.14, 0.02, 3.63); Si (0.67, -0.03, 2.07); Si (0.37, -0.05, 0.01); Si (0.63, 0.08, -1.96); Si (2.13, 0.11, -3.72); Si (4.32, -0.01, -4.06); Si (6.22, 0.06, -3.49); Si (7.79, 0.02, -2.02)

Relaxed: Si24
Energy released: 31.3 eV, ±2%

* * *

## Spring of single atoms of C, C25

Start (Å):
C (2.24, -0.05, 0.01); C (1.72, 1.24, 0.30); C (0.60, 2.08, 0.50); C (-0.76, 2.01, 0.76); C (-1.79, 1.15, 1.16); C (-2.17, -0.11, 1.47); C (-1.68, -1.45, 1.85); C (-0.46, -2.04, 2.03); C (0.89, -1.96, 2.36); C (1.85, -0.97, 2.68); C (2.13, 0.35, 2.92); C (1.53, 1.63, 3.25); C (0.27, 2.11, 3.48); C (-1.16, 1.85, 3.81); C (-2.06, 0.83, 4.11); C (-2.15, -0.57, 4.40); C (-1.31, -1.74, 4.68); C (-0.10, -2.24, 4.97); C (1.18, -1.73, 5.32); C (2.07, -0.65, 5.51); C (2.10, 0.73, 5.79); C (1.29, 1.84, 6.19); C (-0.15, 2.17, 6.40); C (-1.28, 1.60, 6.80); C (-2.15, 0.52, 7.02)

Relaxed: C25
Energy released: 19.5 eV, ±2%

* * *

## Table of single atoms of H and O, H18O4

Start (Å):
H -2.08 -1.36 0.08
H -0.99 -1.30 -0.05
H -0.04 -1.33 -0.08
H 0.96 -1.40 -0.03
H 1.97 -1.52 0.09
H 2.13 -0.43 -0.09
H 2.04 0.49 -0.05
H 1.99 1.38 -0.04
H 1.16 1.44 0.05
H 0.11 1.34 0.05
H -0.87 1.39 -0.00
H -1.89 1.36 0.07
H -2.11 0.68 0.00
H -2.11 -0.35 0.09
O -2.01 -1.49 -0.95
O -2.10 -1.30 -2.14
H -2.08 1.40 -0.99
H -1.98 1.33 -1.98
O 1.99 -1.35 -0.97
O 2.15 -1.34 -2.10
H 2.04 1.35 -1.01
H 2.10 1.37 -2.04

Relaxed: 2 HO2 and 8 H2 (hydrogen)
Energy released: 2380 kJ/mol, ±2%

Relaxed positions (Å):
H -2.98 -1.33 1.21
H -1.97 -1.48 -0.98
H -0.04 -0.75 -0.71
H -0.01 -1.07 -1.38
H 3.53 -1.99 -1.75
H 2.94 -0.48 0.17
H 3.35 -0.85 0.66
H 2.93 2.34 0.98
H 2.46 2.89 1.17
H -0.08 1.36 1.22
H -0.81 1.46 1.34
H -3.55 2.38 1.07
H -3.81 1.69 1.04
H -2.40 -0.92 1.39
O -2.61 -2.02 -1.48
O -2.05 -2.16 -2.67
H -2.32 1.28 -1.54
H -2.17 0.91 -2.16
O 2.79 -1.68 -2.29
O 3.11 -2.03 -3.53
H 2.04 1.73 -1.74
H 2.03 1.07 -2.08